Computed geometry and vibrations of NCC(=O)CC(=O)[SiH3], C4H9NO2Si (isolated molecules, Å, at the energy minimum):

17
NCC(=O)CC(=O)[SiH3]
C -2.09 -0.20 -0.14
C -0.58 -0.10 -0.22
H -2.26 -2.21 -0.28
C 0.05 1.18 0.28
N -2.67 -1.40 -0.71
O 0.11 -1.01 -0.65
H -2.51 0.68 -0.62
H -0.61 1.72 0.97
H -2.36 -0.12 0.91
H 0.22 1.81 -0.60
C 1.39 0.92 0.95
H 2.67 0.01 -1.39
Si 2.76 -0.12 0.07
H 4.03 0.47 0.55
H 2.67 -1.52 0.50
O 1.60 1.35 2.07
H -2.44 -1.46 -1.69

Frequencies (harmonic, cm-1): 25, 51, 87, 122, 191, 202, 232, 284, 366, 378, 420, 470, 603, 632, 663, 730, 794, 876, 916, 938, 947, 949, 974, 1047, 1104, 1150, 1168, 1218, 1311, 1387, 1396, 1444, 1458, 1680, 1705, 1762, 2262, 2272, 2288, 3030, 3032, 3071, 3108, 3510, 3586
Zero-point energy: 79.8 kcal/mol
Entropy at 298.15 K (vibrations below 60 cm^-1 counted as 60): 417.9 J/(mol K)
Rotational constants (GHz): 3.255, 0.921, 0.764